Enthalpies of isomers of C7H10N2O5 (computed, isolated molecules, 298.15 K, ±0.6 kcal/mol)

isomer: enthalpy above the lowest of these (kcal/mol)
COc1nc(CO)cn1[C@H](O)C(=O)O: 0.0
COC(=O)CO[C@H](C)Oc1conn1: 52.4
CNc1coc([N+](=O)[O-])c1O[C@H](C)O: 90.0